## Conformers (computed, gas phase, atoms numbered as in the SMILES, hydrogens last, ±0.1 kcal/mol)

### FC(F)(F)Oc1ccc2nnccc2c1

{"conformer": "1", "shape": "F1-C2-O5-C6 -61°; C2-O5-C6-C7 -179°", "delta_e_kcal_per_mol": 0.00}
{"conformer": "2", "shape": "F1-C2-O5-C6 -61°; C2-O5-C6-C7 2°", "delta_e_kcal_per_mol": 0.95}

### CS(=O)(=O)CC(=O)OC[N+](=O)[O-]

{"conformer": "1", "shape": "C1-S2-C5-C6 72°; S2-C5-C6-O7 -71°; C5-C6-O8-C9 180°; C6-O8-C9-N10 -78°; O8-C9-N10-O11 -178°", "delta_e_kcal_per_mol": 0.00}
{"conformer": "2", "shape": "C1-S2-C5-C6 -84°; S2-C5-C6-O7 -118°; C5-C6-O8-C9 176°; C6-O8-C9-N10 -81°; O8-C9-N10-O11 -175°", "delta_e_kcal_per_mol": 1.44}
{"conformer": "3", "shape": "C1-S2-C5-C6 160°; S2-C5-C6-O7 -117°; C5-C6-O8-C9 177°; C6-O8-C9-N10 -80°; O8-C9-N10-O11 -175°", "delta_e_kcal_per_mol": 2.75}

### C#CCNC(=O)[C@H](S)CN

{"conformer": "1", "shape": "C2-C3-N4-C5 163°; C3-N4-C5-O6 -2°; N4-C5-C7-S8 -28°; C5-C7-S8-H16 -77°; C5-C7-C9-N10 61°", "delta_e_kcal_per_mol": 0.00}
{"conformer": "2", "shape": "C2-C3-N4-C5 -116°; C3-N4-C5-O6 -5°; N4-C5-C7-S8 -26°; C5-C7-S8-H16 -77°; C5-C7-C9-N10 62°", "delta_e_kcal_per_mol": 0.08}
{"conformer": "3", "shape": "C2-C3-N4-C5 173°; C3-N4-C5-O6 -7°; N4-C5-C7-S8 -81°; C5-C7-S8-H16 -58°; C5-C7-C9-N10 -59°", "delta_e_kcal_per_mol": 1.60}
{"conformer": "4", "shape": "C2-C3-N4-C5 -175°; C3-N4-C5-O6 1°; N4-C5-C7-S8 166°; C5-C7-S8-H16 15°; C5-C7-C9-N10 -71°; hydrogen bond N4-H···N10 1.99 Å", "delta_e_kcal_per_mol": 1.63}
{"conformer": "5", "shape": "C2-C3-N4-C5 -94°; C3-N4-C5-O6 -11°; N4-C5-C7-S8 -61°; C5-C7-S8-H16 -54°; C5-C7-C9-N10 -65°", "delta_e_kcal_per_mol": 1.63}

### N=C(CC=O)B(O)O

{"conformer": "1", "shape": "N1-C2-C3-C4 -113°; C2-C3-C4-O5 -70°; N1-C2-B6-O7 -16°; C2-B6-O7-H13 178°; C2-B6-O8-H14 -9°; hydrogen bond O8-H···O5 1.86 Å", "delta_e_kcal_per_mol": 0.00}
{"conformer": "2", "shape": "N1-C2-C3-C4 -115°; C2-C3-C4-O5 -20°; N1-C2-B6-O7 134°; C2-B6-O7-H13 -3°; C2-B6-O8-H14 -5°; hydrogen bond O7-H···O5 1.84 Å", "delta_e_kcal_per_mol": 3.38}
{"conformer": "3", "shape": "N1-C2-C3-C4 120°; C2-C3-C4-O5 2°; N1-C2-B6-O7 159°; C2-B6-O7-H13 179°; C2-B6-O8-H14 179°", "delta_e_kcal_per_mol": 5.10}
{"conformer": "4", "shape": "N1-C2-C3-C4 -82°; C2-C3-C4-O5 -125°; N1-C2-B6-O7 180°; C2-B6-O7-H13 -179°; C2-B6-O8-H14 -180°", "delta_e_kcal_per_mol": 6.42}